Reaction thermochemistry (computed, gas phase, 298.15 K, ±0.6 kcal/mol)

| reaction | type | heat of reaction (kcal/mol) | ΔG (kcal/mol) |
| --- | --- | --- | --- |
| CSCC(F)CC(C)=O + ClCl -> CSCC(F)C(Cl)C(C)=O + Cl | chlorination of a saturated carbon | -25.1 | -24.3 |
| CSCC(F)CC(C)=O + [H][H] -> CSCC(F)CC(C)O | hydrogenation of the C=O bond | -13.4 | -4.6 |
| CSCC(F)CC(C)=O + C#N -> CSCC(F)CC(C)(O)C#N | addition of hydrogen cyanide to the carbonyl group | -11.4 | 0.7 |
| CSCC(F)CC(C)=O + C -> CC + CSCC(F)CC=O | exchange of groups with methane | 11.3 | 10.3 |
| CSCC(F)CC(C)=O + C -> CC(C)=O + CSCC(C)F | exchange of groups with methane | 2.7 | 0.0 |
| CSCC(F)CC(C)=O + NO -> CSCC(F)CC(C)=NO + O | oxime formation | -10.3 | -8.3 |
| CSCC(F)CC(C)=O + OO -> CC(=O)CC(F)CS(C)=O + O | oxidation of the sulfur atom with hydrogen peroxide | -52.9 | -50.7 |
| CSCC(F)CC(C)=O + ClCl -> CSCC(F)CC(=O)CCl + Cl | chlorination of a saturated carbon | -24.7 | -23.7 |
| CN(C)C1CCC(S)C1 + ClCl -> CN(C)C1(Cl)CCC(S)C1 + Cl | chlorination of a saturated carbon | -37.8 | -36.7 |
| CN(C)C1CCC(S)C1 + ClCl -> CN(C)C1CC(S)C(Cl)C1 + Cl | chlorination of a saturated carbon | -31.4 | -30.5 |
| COc1cnco1 + ClCl -> ClCOc1cnco1 + Cl | chlorination of a saturated carbon | -28.4 | -27.9 |
| COc1cnco1 + ClCl -> COc1cnc(Cl)o1 + Cl | chlorination of the aromatic ring | -25.5 | -25.1 |
| COc1cnco1 + ClCl -> COc1ocnc1Cl + Cl | chlorination of the aromatic ring | -24.1 | -23.8 |
| COc1cnco1 + O[N+](=O)[O-] -> COc1ocnc1[N+](=O)[O-] + O | nitration of the aromatic ring with nitric acid | -23.5 | -22.5 |
| COc1cnco1 + O[N+](=O)[O-] -> COc1cnc([N+](=O)[O-])o1 + O | nitration of the aromatic ring with nitric acid | -20.2 | -19.1 |
| C=CC(CC#N)OC=N + Cl -> CC(Cl)C(CC#N)OC=N | addition of hydrogen chloride to the C=C bond | -17.0 | -6.2 |
| C=CC(CC#N)OC=N + [H][H] -> CCC(CC#N)OC=N | hydrogenation of the C=C bond | -32.3 | -23.6 |
| C=CC(CC#N)OC=N + ClCl -> C=CC(OC=N)C(Cl)C#N + Cl | chlorination of a saturated carbon | -23.1 | -22.5 |
| C=CC(CC#N)OC=N + BrBr -> N#CCC(OC=N)C(Br)CBr | addition of bromine to the C=C bond | -27.8 | -15.8 |
| C=CC(CC#N)OC=N + O -> C=CC(CC(N)=O)OC=N | addition of water to the C≡N bond | -18.6 | -6.6 |
| C=CC(CC#N)OC=N + Br -> N#CCC(CCBr)OC=N | addition of hydrogen bromide to the C=C bond | -18.5 | -7.3 |
| C=CC(CC#N)OC=N + C=CC=C -> N#CCC(OC=N)C1CC=CCC1 | Diels-Alder reaction with 1,3-butadiene | -41.2 | -26.2 |
| C=CC(CC#N)OC=N + C -> C=C + CC(CC#N)OC=N | exchange of groups with methane | 2.9 | 2.2 |
| C=CCSCN + Cl -> NCSCCCCl | addition of hydrogen chloride to the C=C bond | -13.8 | -2.9 |
| C=CCSCN + C -> C=C + CCSCN | exchange of groups with methane | 6.4 | 5.3 |
| C=CCSCN + C=CC=C -> NCSCC1CC=CCC1 | Diels-Alder reaction with 1,3-butadiene | -38.1 | -23.2 |
| C=CCSCN + [H][H] -> CCCSCN | hydrogenation of the C=C bond | -28.9 | -20.6 |
| C=CCSCN + ClCl -> C=CC(Cl)SCN + Cl | chlorination of a saturated carbon | -27.5 | -26.9 |
| C=CCSCN + C -> C=CC + CSCN | exchange of groups with methane | 4.1 | 1.9 |
| C=CCSCN + ClCl -> C=CCSC(N)Cl + Cl | chlorination of a saturated carbon | -31.9 | -31.0 |
| C=CCSCN + BrBr -> NCSCC(Br)CBr | addition of bromine to the C=C bond | -27.8 | -16.1 |
| Fc1nc(Br)no1 + Cl -> Fc1nc(Cl)no1 + Br | exchange of bromine for chlorine | 0.6 | 0.6 |